Deprotonation enthalpies of COCC(=O)CC(=O)C(F)F, calculated (gas phase, 298.15 K, ±0.02 eV)

ion formed               atom  deprotonation enthalpy (eV)
COCC(=O)[CH-]C(=O)C(F)F  C     14.288
CO[CH-]C(=O)CC(=O)C(F)F  C     15.159
COCC(=O)CC(=O)[C-](F)F   C     15.496